Dissociation curves of C=C/C=N/O and uracil, O=c1cc[nH]c(=O)[nH]1, N···H, calculated (isolated molecules, molecules kept rigid in the shapes that they have in contact, zero with the same shapes far apart, machine-learned potential, ±0.4 kJ/mol)

{"distance_angstrom": 1.47, "interaction_energy_kj_per_mol": -19}
{"distance_angstrom": 1.67, "interaction_energy_kj_per_mol": -55}
{"distance_angstrom": 1.87, "interaction_energy_kj_per_mol": -63}
{"distance_angstrom": 2.07, "interaction_energy_kj_per_mol": -59}
{"distance_angstrom": 2.27, "interaction_energy_kj_per_mol": -50}
{"distance_angstrom": 2.57, "interaction_energy_kj_per_mol": -37}
{"distance_angstrom": 2.87, "interaction_energy_kj_per_mol": -26}
{"distance_angstrom": 3.37, "interaction_energy_kj_per_mol": -14}
{"distance_angstrom": 3.87, "interaction_energy_kj_per_mol": -8}
{"distance_angstrom": 4.87, "interaction_energy_kj_per_mol": -3}
{"distance_angstrom": 5.87, "interaction_energy_kj_per_mol": -1}
{"distance_angstrom": 7.87, "interaction_energy_kj_per_mol": 0}